Calculated geometry and vibrations of C=C(C)/C=C/C=C/C=C/c1ccc(N)cc1, C15H17N (gas phase, Å, at the energy minimum):

33
C=C(C)/C=C/C=C/C=C/c1ccc(N)cc1 C15H17N
C 2.3371 3.9807 -4.9896
H -1.1718 1.1575 -0.5403
H 1.6727 0.5143 -1.4778
H -2.8466 -3.2584 4.6931
C 0.1897 -2.7301 2.3782
C 1.4769 2.5449 -3.2368
N -0.8585 -4.9719 5.1194
H 2.2517 4.8028 -5.6859
C 0.2190 -3.7268 3.3370
C 1.3277 3.6562 -4.1646
C 0.0352 4.4185 -4.1743
H 1.0513 -2.6011 1.7377
C -0.8702 -3.9304 4.1913
H -0.4174 2.6487 -2.3164
H 0.0721 5.2285 -4.8986
H -1.4701 -4.8336 5.9062
C -0.2216 0.6321 -0.5661
H 3.2653 3.4260 -4.9788
C 0.7206 1.0350 -1.4470
H 0.9002 -0.9776 0.3320
C -2.0104 -2.1157 3.0831
H 0.0609 -5.2544 5.4146
C 0.5370 2.1355 -2.3594
C -0.0505 -0.4563 0.3613
H -2.8882 -1.4889 2.9899
H -0.1742 4.8438 -3.1919
H 1.0917 -4.3610 3.4286
H -0.7996 3.7648 -4.4299
H -1.9363 -0.2688 1.2337
H 2.4257 2.0184 -3.2655
C -0.9262 -1.8959 2.2277
C -1.9899 -3.1115 4.0482
C -1.0035 -0.8251 1.2414

Harmonic vibrations (cm^-1): 24, 34, 36, 62, 104, 132, 148, 202, 206, 214, 219, 265, 286, 328, 332, 386, 396, 399, 419, 477, 494, 511, 524, 575, 606, 622, 654, 705, 731, 806, 819, 826, 846, 857, 869, 874, 896, 903, 938, 954, 969, 983, 999, 1022, 1030, 1039, 1068, 1090, 1146, 1165, 1173, 1198, 1215, 1246, 1277, 1311, 1317, 1325, 1328, 1331, 1350, 1360, 1378, 1415, 1448, 1471, 1490, 1505, 1556, 1617, 1630, 1650, 1658, 1666, 1672, 1680, 3035, 3097, 3132, 3134, 3136, 3141, 3142, 3146, 3154, 3160, 3167, 3170, 3184, 3194, 3237, 3568, 3672
Zero-point energy: 174.3 kcal/mol
Entropy at 298.15 K (vibrations below 60 cm^-1 counted as 60): 534.6 J/(mol K)
Rotational constants (GHz): 2.909, 0.115, 0.111